# Enthalpies of isomers (computed, gas phase, 298.15 K, machine-learned potential, ±1 kJ/mol)

## C5H10FNO2S2

isomer: enthalpy above the lowest of these (kJ/mol)
NS(=O)(=O)[C@@H]1CCC[C@H](F)S1: 2.5
NS(=O)(=O)[C@@H]1CCC[C@@H](F)S1: 0.0

## C16H21N

Nc1ccc([C@@H]2CCC=C[C@@H]2C2CCC2)cc1: 5.5
Nc1ccc([C@@H]2CCC=C[C@H]2C2CCC2)cc1: 0.0